Electron affinities of radicals (calculated, isolated molecules, 298.15 K, ±2 kJ/mol)

radical	anion	electron affinity (kJ/mol)
N#CC([NH])(C=O)CCF	N#CC([NH-])(C=O)CCF	247
N#CC([NH])(C=O)Cc1ccc(N)cc1	N#CC([NH-])(C=O)Cc1ccc(N)cc1	230
N#CC(N)(C=O)Cc1ccc([NH])cc1	N#CC(N)(C=O)Cc1ccc([NH-])cc1	208
N#CC(N)(CBr)B([O])O	N#CC(N)(CBr)B([O-])O	377
N#CC(N)([CH]C(=O)O)C1CCC1	N#CC(N)([CH-]C(=O)O)C1CCC1	244
N#CC(N)(CC([O])=O)C1CCC1	N#CC(N)(CC(=O)[O-])C1CCC1	394
N#CC(N)(CC(F)(F)F)B([O])O	N#CC(N)(CC(F)(F)F)B([O-])O	403
N#CC([NH])(CC(F)(F)F)C(F)F	N#CC([NH-])(CC(F)(F)F)C(F)F	248
N#CC(N)(CC(F)F)C([O])=O	N#CC(N)(CC(F)F)C(=O)[O-]	444